Tautomers, computed (gas phase, 298.15 K, ±0.7 kcal/mol)

| tautomer A | tautomer B | ΔH (A to B) (kcal/mol) | ΔG (A to B) (kcal/mol) | B at equilibrium (%) |
| --- | --- | --- | --- | --- |
| OB(O)c1cc(-c2cccs2)n[nH]1 | OB(O)c1cc(-c2cccs2)[nH]n1 | 1.0 | 1.0 | 15 |
| COC(O)=CC=Cc1cccc(C(C)(C)C)c1 | COC(=O)CC=Cc1cccc(C(C)(C)C)c1 | -19.1 | -19.3 | >99 |
| CC(=O)NCC(C=O)C(O)=NCC(F)(F)F | CC(=O)NCC(C=O)C(=O)NCC(F)(F)F | -11.9 | -12.8 | >99 |
| C=C(O)NCC(=CO)C(O)=NCC(F)(F)F | CC(=O)NCC(C=O)C(=O)NCC(F)(F)F | -33.8 | -35.6 | >99 |
| CC(O)=NCC(C=O)C(O)=NCC(F)(F)F | CC(=O)NCC(C=O)C(=O)NCC(F)(F)F | -25.7 | -26.2 | >99 |
| C=C(O)NCC(=CO)C(=O)NCC(F)(F)F | CC(=O)NCC(C=O)C(=O)NCC(F)(F)F | -26.2 | -27.7 | >99 |
| C=Cc1cccc(C(=N)O)c1Cl | C=Cc1cccc(C(N)=O)c1Cl | -11.6 | -11.8 | >99 |
| O=C(OC=CO)C(O)C1CC1 | O=CCOC(=O)C(O)C1CC1 | -8.4 | -8.6 | >99 |
| O=C(C1CC1)C(O)OC=CO | O=CCOC(=O)C(O)C1CC1 | -15.2 | -15.5 | >99 |
| O=CCOC(O)=C(O)C1CC1 | O=CCOC(=O)C(O)C1CC1 | -24.6 | -25.0 | >99 |
| OC=COC(O)C(O)=C1CC1 | O=CCOC(=O)C(O)C1CC1 | -39.5 | -38.7 | >99 |
| C=C(O)Nc1cccc2c(Oc3nccs3)cccc12 | CC(=O)Nc1cccc2c(Oc3nccs3)cccc12 | -23.7 | -24.5 | >99 |
| CC(O)=Nc1cccc2c(Oc3nccs3)cccc12 | CC(=O)Nc1cccc2c(Oc3nccs3)cccc12 | -8.0 | -8.4 | >99 |